Interaction energies (computed, isolated molecules, molecules kept rigid in the shapes that they have in contact, zero with the same shapes far apart, from a machine-learned potential, ±0.4 kJ/mol)

N#CC=S and FC(F)F, C···C:

| distance (Å) | interaction energy (kJ/mol) |
| --- | --- |
| 2.94 | -6 |
| 3.14 | -14 |
| 3.34 | -16 |
| 3.54 | -15 |
| 3.74 | -13 |
| 4.04 | -10 |
| 4.34 | -8 |
| 4.84 | -5 |
| 5.34 | -3 |
| 6.34 | -2 |
| 7.34 | -1 |
| 9.34 | 0 |

NCC(N)=S and Clc1ccccc1, S···C:

| distance (Å) | interaction energy (kJ/mol) |
| --- | --- |
| 3.36 | -18 |
| 3.56 | -28 |
| 3.76 | -30 |
| 3.96 | -29 |
| 4.16 | -26 |
| 4.46 | -21 |
| 4.76 | -16 |
| 5.26 | -11 |
| 5.76 | -7 |
| 6.76 | -3 |
| 7.76 | -2 |
| 9.76 | 0 |